Bonds broken and formed (computed, isolated molecules, 298.15 K, bond dissociation enthalpies in kJ/mol, from a machine-learned potential, ±2 kJ/mol)

N#CCc1cnco1 + N (ammonia) → NCc1cnco1 + C#N (hydrogen cyanide); broken C-C in N#CCc1cnco1 425.6, N-H in N (ammonia) 448.6; formed C-N in NCc1cnco1 298.5, C-H in C#N (hydrogen cyanide) 528.3; ΔH 874.2 - 826.8 = 47.4 kJ/mol

NC(=O)c1cnco1 + OO (hydrogen peroxide) → Oc1cnco1 + NC(=O)O; broken C-C in NC(=O)c1cnco1 460.5, O-O in OO (hydrogen peroxide) 209.5; formed C-O in Oc1cnco1 493.6, C-O in NC(=O)O 457.1; ΔH 670.0 - 950.7 = -280.7 kJ/mol